## Acidities, calculated (gas phase, 298.15 K, ±0.5 kcal/mol)

### COc1ccncc1S

ion formed,atom,deprotonation enthalpy (kcal/mol)
COc1ccncc1[S-],S,336.7

### ON=CC1CCSCC1

ion formed,atom,deprotonation enthalpy (kcal/mol)
[O-]N=CC1CCSCC1,O,359.1

### CC(=O)CC(=O)CBr

ion formed,atom,deprotonation enthalpy (kcal/mol)
CC(=O)[CH-]C(=O)CBr,C,334.3
CC(=O)CC(=O)[CH-]Br,C,346.7
[CH2-]C(=O)CC(=O)CBr,C,352.6

### OCc1cccc(F)n1

ion formed,atom,deprotonation enthalpy (kcal/mol)
[O-]Cc1cccc(F)n1,O,365.4

### CC(=O)Oc1cscn1

ion formed,atom,deprotonation enthalpy (kcal/mol)
[CH2-]C(=O)Oc1cscn1,C,360.0

### CC=CC(C=O)C(C)=O

ion formed,atom,deprotonation enthalpy (kcal/mol)
CC=C[C-](C=O)C(C)=O,C,332.1
[CH2-]C(=O)C(C=O)C=CC,C,355.7

### CC(=O)Cn1ccnn1

ion formed,atom,deprotonation enthalpy (kcal/mol)
CC(=O)[CH-]n1ccnn1,C,349.8
[CH2-]C(=O)Cn1ccnn1,C,350.3

### CCC(=O)CC1CC1

ion formed,atom,deprotonation enthalpy (kcal/mol)
CCC(=O)[CH-]C1CC1,C,364.8

### N#CC1CCCCSC1

ion formed,atom,deprotonation enthalpy (kcal/mol)
N#C[C-]1CCCCSC1,C,365.6